Tautomeric equilibria (computed, gas phase, 298.15 K, machine-learned potential, ±0.4 kcal/mol)

{"tautomer_a": "O=CCC(=O)OCF", "tautomer_b": "O=C(C=CO)OCF", "delta_h_a_to_b_kcal_per_mol": -3.7, "delta_g_a_to_b_kcal_per_mol": -2.3}
{"tautomer_a": "O=CCC(=O)OCF", "tautomer_b": "O=CC=C(O)OCF", "delta_h_a_to_b_kcal_per_mol": 4.6, "delta_g_a_to_b_kcal_per_mol": 6.1}
{"tautomer_a": "O=CCC(=O)OCO", "tautomer_b": "O=C(C=CO)OCO", "delta_h_a_to_b_kcal_per_mol": -3.7, "delta_g_a_to_b_kcal_per_mol": -2.2}
{"tautomer_a": "O=CCOC(=O)CF", "tautomer_b": "O=C(CF)OC=CO", "delta_h_a_to_b_kcal_per_mol": 10.3, "delta_g_a_to_b_kcal_per_mol": 9.8}
{"tautomer_a": "O=CCOC(=O)CF", "tautomer_b": "OC=COC(O)=CF", "delta_h_a_to_b_kcal_per_mol": 35.5, "delta_g_a_to_b_kcal_per_mol": 35.2}
{"tautomer_a": "O=CCOC(=O)CF", "tautomer_b": "O=CCOC(O)=CF", "delta_h_a_to_b_kcal_per_mol": 27.2, "delta_g_a_to_b_kcal_per_mol": 27.4}
{"tautomer_a": "O=CCOC(=O)CO", "tautomer_b": "OC=COC(O)=CO", "delta_h_a_to_b_kcal_per_mol": 33.5, "delta_g_a_to_b_kcal_per_mol": 33.3}
{"tautomer_a": "O=CCOC(=O)CO", "tautomer_b": "O=C(CO)OC=CO", "delta_h_a_to_b_kcal_per_mol": 6.8, "delta_g_a_to_b_kcal_per_mol": 6.6}
{"tautomer_a": "O=CCOC(=O)CO", "tautomer_b": "O=CC(O)OC=CO", "delta_h_a_to_b_kcal_per_mol": 23.0, "delta_g_a_to_b_kcal_per_mol": 23.7}
{"tautomer_a": "O=CCOC(=O)CO", "tautomer_b": "O=CCOC(O)C=O", "delta_h_a_to_b_kcal_per_mol": 17.8, "delta_g_a_to_b_kcal_per_mol": 18.0}